Calculated electron affinities of radicals (gas phase, 298.15 K, ±0.5 kcal/mol)

radical: anion; electron affinity (kcal/mol)
- CO[C](C=O)CC(F)F: CO[C-](C=O)CC(F)F; 41.2
- C[C](C=O)N=[N+]=[N-]: C[C-](C=O)N=[N+]=[N-]; 41.0
- Cc1sc(C(F)Cl)cc1S([NH])(=O)=O: Cc1sc(C(F)Cl)cc1S([NH-])(=O)=O; 85.0
- N#Cc1cc(C[NH])ccn1: N#Cc1cc(C[NH-])ccn1; 38.5
- C=Cc1cnnc(C([O])=O)n1: C=Cc1cnnc(C(=O)[O-])n1; 88.8
- [CH2]C(=O)OCCCCCS(C)(=O)=O: [CH2-]C(=O)OCCCCCS(C)(=O)=O; 51.7
- CC(=O)OCCCC[CH]S(C)(=O)=O: CC(=O)OCCCC[CH-]S(C)(=O)=O; 46.9
- [CH2]S(=O)(=O)CCCCCOC(C)=O: [CH2-]S(=O)(=O)CCCCCOC(C)=O; 55.1
- O=C1[CH]CC(C2CCC2)N1: O=C1[CH-]CC(C2CCC2)N1; 33.6
- O=C1CCC(C2CCC2)[N]1: O=C1CCC(C2CCC2)[N-]1; 62.4